Deprotonation enthalpies, computed (isolated molecules, 298.15 K, machine-learned potential, ±0.02 eV)

**C#CCC(C)=CC1CO1**

| ion formed | atom | deprotonation enthalpy (eV) |
| --- | --- | --- |
| [C-]#CCC(C)=CC1CO1 | C | 16.300 |

**C#CCC(C)=CCN**

| ion formed | atom | deprotonation enthalpy (eV) |
| --- | --- | --- |
| [C-]#CCC(C)=CCN | C | 16.255 |
| C#CCC(C)=CC[NH-] | N | 16.978 |